Conformers (calculated, gas phase, atoms numbered as in the SMILES, hydrogens last, ±0.004 eV):

**C[Si](C)(C)[C@]1(O)CC[C@@H](N(N)C(=O)CO)[C@]2(CO)CCCS[C@@H]21**

| conformer | shape | ΔE (eV) |
| --- | --- | --- |
| 1 | C1-Si2-C5-O6 40°; Si2-C5-O6-H33 178°; C8-C9-N10-N11 51°; C9-N10-N11-H39 133°; C9-N10-C12-O13 -7°; Si2 on C5 equatorial; O6 on C5 axial; N10 on C9 equatorial; C17 on C16 axial; C19 on C16 equatorial; S22 on C23 axial; C9 on C16 axial; C17 on C16 equatorial; C5 on C23 equatorial; hydrogen bond O6-H···O18 1.72 Å; hydrogen bond O15-H···O13 1.95 Å | 0.000 |
| 2 | C1-Si2-C5-O6 41°; Si2-C5-O6-H33 -52°; C8-C9-N10-N11 47°; C9-N10-N11-H39 -120°; C9-N10-C12-O13 -3°; Si2 on C5 equatorial; O6 on C5 axial; N10 on C9 equatorial; C17 on C16 axial; C19 on C16 equatorial; S22 on C23 axial; C9 on C16 axial; C17 on C16 equatorial; C5 on C23 equatorial; hydrogen bond O15-H···O13 1.94 Å; hydrogen bond O18-H···O6 2.06 Å | 0.051 |
| 3 | C1-Si2-C5-O6 -74°; Si2-C5-O6-H33 176°; C8-C9-N10-N11 -122°; C9-N10-N11-H39 60°; C9-N10-C12-O13 3°; Si2 on C5 equatorial; O6 on C5 axial; N10 on C9 equatorial; C17 on C16 axial; C19 on C16 equatorial; S22 on C23 axial; C9 on C16 axial; C17 on C16 equatorial; C5 on C23 equatorial; hydrogen bond O6-H···O18 1.67 Å; hydrogen bond O18-H···O13 1.73 Å | 0.098 |
| 4 | C1-Si2-C5-O6 157°; Si2-C5-O6-H33 62°; C8-C9-N10-N11 64°; C9-N10-N11-H39 -81°; C9-N10-C12-O13 168°; Si2 on C5 equatorial; O6 on C5 axial; N10 on C9 equatorial; C17 on C16 axial; C19 on C16 equatorial; S22 on C23 axial; C9 on C16 axial; C17 on C16 equatorial; C5 on C23 equatorial; hydrogen bond O15-H···O13 1.95 Å | 0.123 |
| 5 | C1-Si2-C5-O6 41°; Si2-C5-O6-H33 99°; C8-C9-N10-N11 68°; C9-N10-N11-H39 -124°; C9-N10-C12-O13 157°; Si2 on C5 equatorial; O6 on C5 axial; N10 on C9 equatorial; C17 on C16 axial; C19 on C16 equatorial; S22 on C23 axial; C9 on C16 axial; C17 on C16 equatorial; C5 on C23 equatorial; hydrogen bond O6-H···O18 1.93 Å | 0.328 |

**CSC[Si@](C)(COC(F)(F)F)[C@H]1Cc2c(ccnc2/C=N/O)CN1**

| conformer | shape | ΔE (eV) |
| --- | --- | --- |
| 1 | C1-S2-C3-Si4 -177°; S2-C3-Si4-C5 56°; C3-Si4-C6-O7 172°; Si4-C6-O7-C8 166°; C6-O7-C8-F9 59° | 0.000 |
| 2 | C1-S2-C3-Si4 179°; S2-C3-Si4-C5 -72°; C3-Si4-C6-O7 179°; Si4-C6-O7-C8 -180°; C6-O7-C8-F9 62° | 0.005 |
| 3 | C1-S2-C3-Si4 176°; S2-C3-Si4-C5 180°; C3-Si4-C6-O7 63°; Si4-C6-O7-C8 -179°; C6-O7-C8-F9 60° | 0.006 |
| 4 | C1-S2-C3-Si4 -171°; S2-C3-Si4-C5 -62°; C3-Si4-C6-O7 59°; Si4-C6-O7-C8 -178°; C6-O7-C8-F9 61° | 0.057 |
| 5 | C1-S2-C3-Si4 -89°; S2-C3-Si4-C5 62°; C3-Si4-C6-O7 -161°; Si4-C6-O7-C8 -175°; C6-O7-C8-F9 -178° | 0.093 |

**CSC[Si@](C)(COC(F)(F)F)[C@H]1Cc2c(ccnc2/C=N\O)CN1**

| conformer | shape | ΔE (eV) |
| --- | --- | --- |
| 1 | C1-S2-C3-Si4 -180°; S2-C3-Si4-C5 -73°; C3-Si4-C6-O7 177°; Si4-C6-O7-C8 176°; C6-O7-C8-F9 -61°; hydrogen bond O22-H···N18 1.71 Å | 0.000 |
| 2 | C1-S2-C3-Si4 95°; S2-C3-Si4-C5 -177°; C3-Si4-C6-O7 166°; Si4-C6-O7-C8 163°; C6-O7-C8-F9 176°; hydrogen bond O22-H···N18 1.71 Å | 0.091 |
| 3 | C1-S2-C3-Si4 -179°; S2-C3-Si4-C5 -69°; C3-Si4-C6-O7 -158°; Si4-C6-O7-C8 -68°; C6-O7-C8-F9 -50°; hydrogen bond O22-H···N18 1.71 Å | 0.094 |
| 4 | C1-S2-C3-Si4 -89°; S2-C3-Si4-C5 53°; C3-Si4-C6-O7 176°; Si4-C6-O7-C8 -176°; C6-O7-C8-F9 61°; hydrogen bond O22-H···N18 1.72 Å | 0.119 |
| 5 | C1-S2-C3-Si4 179°; S2-C3-Si4-C5 -71°; C3-Si4-C6-O7 91°; Si4-C6-O7-C8 -98°; C6-O7-C8-F9 178°; hydrogen bond O22-H···N18 1.72 Å | 0.164 |